**Conformers (computed, gas phase, atoms numbered as in the SMILES, hydrogens last, from a machine-learned potential, ±0.1 kcal/mol)**

CC(C)[C@@]12CCC[C@@H](NO)[C@@H]1C[C@H](N)N[C@H]2F

conformer: shape | ΔE (kcal/mol)
1: C1-C2-C4-C5 66°; C7-C8-N9-O10 74°; C8-N9-O10-H33 -124°; C12-C13-N14-H38 149° | 0.00
2: C1-C2-C4-C5 -60°; C7-C8-N9-O10 60°; C8-N9-O10-H33 126°; C12-C13-N14-H38 -169° | 1.02
3: C1-C2-C4-C5 65°; C7-C8-N9-O10 -55°; C8-N9-O10-H33 -129°; C12-C13-N14-H38 -43° | 1.11
4: C1-C2-C4-C5 52°; C7-C8-N9-O10 51°; C8-N9-O10-H33 129°; C12-C13-N14-H38 172° | 1.45
5: C1-C2-C4-C5 65°; C7-C8-N9-O10 -138°; C8-N9-O10-H33 -113°; C12-C13-N14-H38 175°; hydrogen bond N14-H···O10 2.22 Å | 1.49

CC(C)[C@@]12CCC[C@@H](NO)[C@H]1C[C@H](N)N[C@@H]2F

1: C1-C2-C4-C5 -164°; C7-C8-N9-O10 -152°; C8-N9-O10-H33 -133°; C12-C13-N14-H38 -74°; C2 on C4 axial; C16 on C4 equatorial; N9 on C8 axial; C12 on C11 equatorial; C2 on C4 axial; C5 on C4 equatorial; C8 on C11 equatorial; N14 on C13 axial; F17 on C16 axial | 0.00
2: C1-C2-C4-C5 -162°; C7-C8-N9-O10 -60°; C8-N9-O10-H33 -125°; C12-C13-N14-H38 -153°; C2 on C4 axial; C16 on C4 equatorial; N9 on C8 axial; C12 on C11 equatorial; C2 on C4 axial; C5 on C4 equatorial; C8 on C11 equatorial; N14 on C13 axial; F17 on C16 axial | 1.92
3: C1-C2-C4-C5 67°; C7-C8-N9-O10 -69°; C8-N9-O10-H33 124°; C12-C13-N14-H38 59° | 1.98
4: C1-C2-C4-C5 -162°; C7-C8-N9-O10 -161°; C8-N9-O10-H33 49°; C12-C13-N14-H38 57°; C2 on C4 axial; C16 on C4 equatorial; N9 on C8 axial; C12 on C11 equatorial; C2 on C4 axial; C5 on C4 equatorial; C8 on C11 equatorial; N14 on C13 axial; F17 on C16 axial | 2.05
5: C1-C2-C4-C5 71°; C7-C8-N9-O10 -151°; C8-N9-O10-H33 123°; C12-C13-N14-H38 -73° | 5.05

CC(C)[C@@]12CCC[C@@H](NO)[C@H]1C[C@H](N)N[C@H]2F

1: C1-C2-C4-C5 -166°; C7-C8-N9-O10 -172°; C8-N9-O10-H33 124°; C12-C13-N14-H38 62° | 0.00
2: C1-C2-C4-C5 -163°; C7-C8-N9-O10 -154°; C8-N9-O10-H33 -138°; C12-C13-N14-H38 -51°; C2 on C4 axial; C16 on C4 equatorial; N9 on C8 axial; C12 on C11 equatorial; C2 on C4 axial; C5 on C4 equatorial; C8 on C11 equatorial; N14 on C13 axial; F17 on C16 equatorial | 1.91
3: C1-C2-C4-C5 78°; C7-C8-N9-O10 -160°; C8-N9-O10-H33 -129°; C12-C13-N14-H38 -51°; C2 on C4 axial; C16 on C4 equatorial; N9 on C8 axial; C12 on C11 equatorial; C2 on C4 axial; C5 on C4 equatorial; C8 on C11 equatorial; N14 on C13 axial; F17 on C16 equatorial | 3.06
4: C1-C2-C4-C5 65°; C7-C8-N9-O10 -69°; C8-N9-O10-H33 125°; C12-C13-N14-H38 59° | 3.22
5: C1-C2-C4-C5 65°; C7-C8-N9-O10 -68°; C8-N9-O10-H33 125°; C12-C13-N14-H38 -43° | 3.94

C=C(C)/C=C/Cc1ccccc1

1: C1-C2-C4-C5 -180°; C4-C5-C6-C7 -119°; C5-C6-C7-C8 56° | 0.00
2: C1-C2-C4-C5 -180°; C4-C5-C6-C7 0°; C5-C6-C7-C8 89° | 0.05
3: C1-C2-C4-C5 39°; C4-C5-C6-C7 2°; C5-C6-C7-C8 89° | 2.96

C=C(C)/C=C\Cc1ccccc1

1: C1-C2-C4-C5 178°; C4-C5-C6-C7 -101°; C5-C6-C7-C8 41° | 0.00
2: C1-C2-C4-C5 177°; C4-C5-C6-C7 -97°; C5-C6-C7-C8 -148° | 0.03
3: C1-C2-C4-C5 -48°; C4-C5-C6-C7 -128°; C5-C6-C7-C8 64° | 0.05
4: C1-C2-C4-C5 46°; C4-C5-C6-C7 134°; C5-C6-C7-C8 130° | 0.05
5: C1-C2-C4-C5 45°; C4-C5-C6-C7 134°; C5-C6-C7-C8 -77° | 0.08

CC[C@@]1(OC)[C@@H](F)CC[C@@H]2[C@@H](Cc3cccnc3[C@H]2OC)[C@@H]1CO

1: C1-C2-C3-O4 22°; C2-C3-O4-C5 73°; C18-C19-O20-C21 -92°; C11-C22-C23-O24 -64°; C22-C23-O24-H52 -40°; hydrogen bond O24-H···O4 1.85 Å | 0.00
2: C1-C2-C3-O4 59°; C2-C3-O4-C5 49°; C18-C19-O20-C21 -74°; C11-C22-C23-O24 70°; C22-C23-O24-H52 -84° | 0.95
3: C1-C2-C3-O4 31°; C2-C3-O4-C5 64°; C18-C19-O20-C21 -70°; C11-C22-C23-O24 -68°; C22-C23-O24-H52 -31°; hydrogen bond O24-H···O4 2.03 Å | 1.08
4: C1-C2-C3-O4 61°; C2-C3-O4-C5 49°; C18-C19-O20-C21 -70°; C11-C22-C23-O24 68°; C22-C23-O24-H52 70° | 2.09
5: C1-C2-C3-O4 -161°; C2-C3-O4-C5 -63°; C18-C19-O20-C21 -69°; C11-C22-C23-O24 -65°; C22-C23-O24-H52 172° | 2.24